# Bond lengths and angles, computed (isolated molecules, atoms numbered as in the SMILES, hydrogens last)

## CCO[C@@H]1C[C@H](C)C[C@H]1Oc1ccc2nncnc2c1

bond,length (Å)
C1-C2,1.508
C2-O3,1.418
O3-C4,1.412
C4-C5,1.536
C5-C6,1.530
C6-C7,1.517
C6-C8,1.528
C8-C9,1.519
C9-O10,1.434
O10-C11,1.349
C11:C12,1.428
C12:C13,1.361
C13:C14,1.420
C14:N15,1.352
N15:N16,1.306
N16:C17,1.357
C17:N18,1.314
N18:C19,1.353
C19:C20,1.414
C9-C4,1.544
C20:C11,1.375
C19:C14,1.413

angle,value (degrees)
C1-C2-O3,108.0
C2-O3-C4,112.8
O3-C4-C5,114.1
O3-C4-C9,108.2
C5-C4-C9,105.6
C4-C5-C6,104.9
C5-C6-C7,114.1
C5-C6-C8,101.6
C7-C6-C8,114.2
C6-C8-C9,104.4
C8-C9-O10,106.8
C8-C9-C4,105.6
O10-C9-C4,111.3
C9-O10-C11,117.6

## CC(C)(C)Cc1cccc(N=[N+]=[N-])c1

bond,length (Å)
C1-C2,1.526
C2-C3,1.526
C2-C4,1.527
C2-C5,1.545
C5-C6,1.504
C6:C7,1.395
C7:C8,1.391
C8:C9,1.387
C9:C10,1.391
C10-N11,1.422
N11=N12,1.234
N12=N13,1.133
C10:C14,1.392
C14:C6,1.395

angle,value (degrees)
C1-C2-C3,109.4
C1-C2-C4,109.2
C1-C2-C5,110.8
C3-C2-C4,109.2
C3-C2-C5,110.8
C4-C2-C5,107.4
C2-C5-C6,115.6
C5-C6-C7,120.9
C5-C6-C14,120.5
C7-C6-C14,118.6
C6-C7-C8,120.7
C7-C8-C9,120.6
C8-C9-C10,119.0
C9-C10-N11,116.0

## Cc1ncnn1CO[C@@H](C(N)=O)N(C)C

bond,length (Å)
C1-C2,1.485
C2:N3,1.321
N3:C4,1.361
C4:N5,1.318
N5:N6,1.361
N6-C7,1.444
C7-O8,1.401
O8-C9,1.423
C9-C10,1.537
C10-N11,1.351
C10=O12,1.215
C9-N13,1.430
N13-C14,1.457
N13-C15,1.460
N6:C2,1.350

angle,value (degrees)
C1-C2-N3,126.4
C1-C2-N6,123.7
N3-C2-N6,109.9
C2-N3-C4,102.9
N3-C4-N5,115.3
C4-N5-N6,102.1
N5-N6-C7,121.1
N5-N6-C2,109.9
C7-N6-C2,128.5
N6-C7-O8,111.4
C7-O8-C9,113.7
O8-C9-C10,109.4
O8-C9-N13,111.3
C10-C9-N13,112.1

## COC(=O)c1ccc2ccc(C(=O)O)cc2n1

bond,length (Å)
C1-O2,1.432
O2-C3,1.329
C3=O4,1.208
C3-C5,1.501
C5:C6,1.416
C6:C7,1.367
C7:C8,1.414
C8:C9,1.417
C9:C10,1.368
C10:C11,1.417
C11-C12,1.484
C12=O13,1.205
C12-O14,1.347
C11:C15,1.373
C15:C16,1.415
C16:N17,1.361
N17:C5,1.312
C16:C8,1.417

angle,value (degrees)
C1-O2-C3,114.1
O2-C3-O4,124.4
O2-C3-C5,113.2
O4-C3-C5,122.4
C3-C5-C6,117.1
C3-C5-N17,118.6
C6-C5-N17,124.4
C5-C6-C7,118.5
C6-C7-C8,119.2
C7-C8-C9,123.0
C7-C8-C16,117.6
C9-C8-C16,119.3
C8-C9-C10,120.4
C9-C10-C11,120.2

## NC(=O)/C=C\[C@@H](O)c1ccc(C(F)(F)F)cc1

bond,length (Å)
N1-C2,1.355
C2=O3,1.225
C2-C4,1.483
C4=C5,1.338
C5-C6,1.519
C6-O7,1.410
C6-C8,1.508
C8:C9,1.391
C9:C10,1.390
C10:C11,1.389
C11-C12,1.498
C12-F13,1.338
C12-F14,1.338
C12-F15,1.342
C11:C16,1.391
C16:C17,1.387
C17:C8,1.395

angle,value (degrees)
N1-C2-O3,121.4
N1-C2-C4,114.8
O3-C2-C4,123.7
C2-C4-C5,123.9
C4-C5-C6,125.5
C5-C6-O7,111.2
C5-C6-C8,110.5
O7-C6-C8,109.4
C6-C8-C9,121.4
C6-C8-C17,119.2
C9-C8-C17,119.4
C8-C9-C10,120.2
C9-C10-C11,120.0
C10-C11-C12,119.6